Reaction thermochemistry (computed, gas phase, 298.15 K, ±0.8 kcal/mol)

| reaction | reaction enthalpy (kcal/mol) | Gibbs energy of reaction (kcal/mol) |
| --- | --- | --- |
| COC(=O)C=Cc1ccc(F)cc1 + O[N+](=O)[O-] = COC(=O)C=Cc1ccc(F)c([N+](=O)[O-])c1 + O | -22.5 | -21.2 |
| COC(=O)C=Cc1ccc(F)cc1 + C = C=CC(=O)OC + Cc1ccc(F)cc1 | 8.1 | 5.4 |
| COC(=O)C=Cc1ccc(F)cc1 + C=CC=C = COC(=O)C1CC=CCC1c1ccc(F)cc1 | -36.1 | -20.9 |
| COC(=O)C=Cc1ccc(F)cc1 + Br = COC(=O)CC(Br)c1ccc(F)cc1 | -12.3 | -1.2 |
| COC(=O)C=Cc1ccc(F)cc1 + [H][H] = COC(=O)CCc1ccc(F)cc1 | -25.5 | -16.4 |
| COC(=O)C=Cc1ccc(F)cc1 + ClCl = O=C(C=Cc1ccc(F)cc1)OCCl + Cl | -26.7 | -26.2 |
| COC(=O)C=Cc1ccc(F)cc1 + Cl = COC(=O)C(Cl)Cc1ccc(F)cc1 | -8.1 | 3.0 |
| COC(=O)C=Cc1ccc(F)cc1 + O = CO + O=C(O)C=Cc1ccc(F)cc1 | 5.0 | 3.8 |